Enthalpies of homolysis of CC(=O)CC(=O)OO (calculated, isolated molecules, 298.15 K, some bonds left out, machine-learned potential, ±1.9 kJ/mol)

bond: radicals formed | enthalpy of homolysis (kJ/mol)
C-C: [CH3] + O=[C]CC(=O)OO | 359.8
C-C: C[C]=O + [CH2]C(=O)OO | 323.4
C-O: CC(=O)C[C]=O + [O]O | 340.7
O-O: CC(=O)CC([O])=O + [OH] | 192.7
C-H: [CH2]C(=O)CC(=O)OO + [H] | 401.3
C-H: CC(=O)[CH]C(=O)OO + [H] | 386.7
O-H: CC(=O)CC(=O)O[O] + [H] | 401.1